Distorted molecules, calculated positions (Å) and forces (kcal/mol/Å, ±0.2). Atoms in the order of the SMILES, hydrogens last

N#CC(O)(O)Cc1ccc(C(F)(F)F)cc1:

Energy above the relaxed shape: 77.3 kcal/mol

atom	x (Å)	y (Å)	z (Å)	Fx (kcal/mol/Å)	Fy (kcal/mol/Å)	Fz (kcal/mol/Å)
N1	-1.750	-2.369	-4.702	56.2	167.7	237.3
C2	-1.463	-1.514	-3.500	-57.4	-170.6	-242.5
C3	-1.205	-0.717	-2.273	0.9	4.4	6.0
O4	-0.588	0.454	-2.713	-0.3	0.3	-0.5
O5	-2.407	-0.454	-1.606	-0.2	-0.5	-0.1
C6	-0.330	-1.531	-1.311	0.8	-2.2	0.1
C7	0.120	-0.700	-0.143	0.0	0.7	-0.3
C8	1.367	-0.074	-0.168	0.3	0.1	0.6
C9	1.783	0.726	0.890	-0.5	-0.3	-0.6
C10	0.946	0.903	1.984	0.4	0.4	0.2
C11	1.372	1.806	3.104	0.7	-0.4	0.1
F12	0.794	1.476	4.262	-0.1	0.0	0.0
F13	1.047	3.083	2.854	-0.1	0.2	0.0
F14	2.696	1.774	3.293	-0.4	0.1	-0.1
C15	-0.300	0.286	2.025	-0.5	-0.7	-0.4
C16	-0.709	-0.510	0.964	-0.5	0.0	0.5
H17	-0.275	0.921	-1.929	0.2	-0.2	0.1
H18	-2.941	0.110	-2.175	0.0	0.1	-0.5
H19	-0.911	-2.391	-0.983	0.0	0.2	0.0
H20	0.530	-1.892	-1.874	-0.2	0.1	0.2
H21	2.023	-0.224	-1.015	-0.1	0.0	-0.1
H22	2.753	1.200	0.867	0.3	0.1	0.1
H23	-0.942	0.421	2.882	0.0	0.1	0.1
H24	-1.679	-0.985	0.989	0.3	0.1	-0.1

O=C(O)C/C(=C\B(O)O)C1CC1:

Energy above the relaxed shape: 37.8 kcal/mol

atom	x (Å)	y (Å)	z (Å)	Fx (kcal/mol/Å)	Fy (kcal/mol/Å)	Fz (kcal/mol/Å)
O1	1.033	0.337	2.106	0.6	-0.6	0.4
C2	1.309	-0.544	1.339	-0.4	0.9	-0.9
O3	2.227	-1.496	1.626	-0.1	-0.7	0.3
C4	0.742	-0.755	-0.042	3.5	1.1	-3.2
C5	-0.353	0.217	-0.388	-3.2	-1.7	1.1
C6	-1.628	0.032	0.003	-10.5	18.9	-9.9
B7	-2.205	-1.111	0.875	-43.5	88.9	-50.9
O8	-3.550	-1.061	1.126	5.3	-11.2	6.4
O9	-1.258	-1.908	1.203	-23.4	-177.8	129.3
C10	0.017	1.420	-1.165	1.0	1.2	-1.0
C11	1.389	2.040	-1.050	-0.8	0.1	0.1
C12	0.994	1.351	-2.318	-0.5	0.7	0.2
H13	2.547	-1.295	2.513	0.3	0.3	0.3
H14	1.580	-0.685	-0.737	0.7	0.9	-0.1
H15	0.389	-1.782	-0.084	3.0	1.9	-2.1
H16	-2.336	0.800	-0.294	1.4	2.7	-2.1
H17	-3.892	-1.763	1.679	-2.4	-1.7	1.8
H18	-1.838	-2.746	1.919	67.7	77.3	-69.6
H19	-0.798	2.118	-1.298	0.4	-0.5	0.1
H20	1.441	3.117	-1.045	0.2	0.0	-0.1
H21	2.106	1.553	-0.407	0.3	-0.2	0.3
H22	0.769	1.956	-3.182	0.1	0.1	-0.2
H23	1.447	0.397	-2.542	0.2	-0.5	-0.1

CC(=O)[C@H]1CC[C@@H]1[C@H]1CO1:

Energy above the relaxed shape: 29.4 kcal/mol

atom	x (Å)	y (Å)	z (Å)	Fx (kcal/mol/Å)	Fy (kcal/mol/Å)	Fz (kcal/mol/Å)
C1	-1.126	-2.617	-0.606	-4.0	5.2	-57.5
C2	-0.815	-1.183	-0.961	-11.3	59.9	-20.8
O3	-1.259	-0.500	-1.932	25.0	-61.8	59.9
C4	0.085	-0.512	0.072	0.1	41.2	-37.6
C5	1.560	-0.920	0.116	-2.6	15.2	91.9
C6	1.930	0.626	0.354	23.8	-65.3	-71.4
C7	0.605	0.963	-0.316	-22.1	4.1	59.1
C8	-0.062	2.164	0.333	-49.3	-71.7	29.0
C9	-1.505	2.115	0.566	52.6	-72.1	38.4
O10	-0.540	1.906	1.792	-13.8	22.5	-85.7
H11	-0.223	-3.135	-0.276	-4.7	-0.5	-3.7
H12	-1.606	-3.053	-1.512	12.0	-4.1	17.4
H13	-1.850	-2.613	0.169	-13.7	0.2	20.5
H14	-0.346	-0.508	1.072	-3.2	-0.2	-1.0
H15	1.907	-1.308	-0.767	20.2	-16.4	-51.9
H16	1.835	-1.618	0.959	-4.8	14.5	-20.7
H17	1.975	0.795	1.378	-0.8	15.3	38.1
H18	2.862	0.855	-0.183	-7.6	10.7	10.3
H19	0.647	1.114	-1.369	3.4	-2.8	-19.9
H20	0.381	3.096	0.180	16.4	31.8	0.2
H21	-2.162	1.255	0.390	20.8	-1.1	-4.5
H22	-2.054	2.951	0.589	-36.5	75.5	9.7